Conformers (computed, isolated molecules, atoms numbered as in the SMILES, hydrogens last, ±0.4 kJ/mol)

**NCc1ccnc(-c2ccc(F)cc2)n1**

{"conformer": "1", "shape": "H16-N1-C2-C3 76°; N1-C2-C3-C4 15°; N6-C7-C8-C9 -178°", "relative_energy_kj_per_mol": 0.0}
{"conformer": "2", "shape": "H16-N1-C2-C3 52°; N1-C2-C3-C4 138°; N6-C7-C8-C9 175°", "relative_energy_kj_per_mol": 0.7}
{"conformer": "3", "shape": "H16-N1-C2-C3 53°; N1-C2-C3-C4 129°; N6-C7-C8-C9 -5°", "relative_energy_kj_per_mol": 3.5}
{"conformer": "4", "shape": "H16-N1-C2-C3 -69°; N1-C2-C3-C4 61°; N6-C7-C8-C9 2°", "relative_energy_kj_per_mol": 12.2}

**NCc1ccnc(C(=O)O)n1**

{"conformer": "1", "shape": "H12-N1-C2-C3 78°; N1-C2-C3-C4 18°; N6-C7-C8-O9 -179°; C7-C8-O10-H18 0°; hydrogen bond O10-H···N6 1.97 Å", "relative_energy_kj_per_mol": 0.0}
{"conformer": "2", "shape": "H12-N1-C2-C3 -58°; N1-C2-C3-C4 -180°; N6-C7-C8-O9 -180°; C7-C8-O10-H18 0°; hydrogen bond O10-H···N6 1.98 Å", "relative_energy_kj_per_mol": 2.3}
{"conformer": "3", "shape": "H12-N1-C2-C3 162°; N1-C2-C3-C4 -15°; N6-C7-C8-O9 -1°; C7-C8-O10-H18 0°; hydrogen bond O10-H···N11 1.97 Å", "relative_energy_kj_per_mol": 2.3}
{"conformer": "4", "shape": "H12-N1-C2-C3 -58°; N1-C2-C3-C4 -180°; N6-C7-C8-O9 0°; C7-C8-O10-H18 0°; hydrogen bond O10-H···N11 1.96 Å", "relative_energy_kj_per_mol": 7.0}
{"conformer": "5", "shape": "H12-N1-C2-C3 -77°; N1-C2-C3-C4 -17°; N6-C7-C8-O9 3°; C7-C8-O10-H18 180°", "relative_energy_kj_per_mol": 13.3}